Geometry of CCCOC(=O)[C@@H](O)Br, C5H9BrO3, computed (isolated molecules, Å, at the energy minimum)

Rotational constants (GHz): 1.630, 0.653, 0.501

18
CCCOC(=O)[C@@H](O)Br
C 2.141 -0.890 -1.025
C 0.761 -1.197 -1.587
C -0.327 -1.080 -0.549
O -0.387 0.308 -0.143
C -1.188 0.563 0.875
O -1.898 -0.232 1.440
C -1.145 2.015 1.305
O -2.248 2.343 2.029
Br 0.532 2.176 2.364
H 2.905 -0.982 -1.795
H 2.182 0.121 -0.625
H 2.391 -1.581 -0.219
H 0.728 -2.215 -1.978
H 0.529 -0.531 -2.419
H -1.305 -1.364 -0.935
H -0.114 -1.683 0.333
H -1.002 2.703 0.481
H -2.554 1.527 2.450